**Calculated enthalpies of isomers (isolated molecules, 298.15 K)**

C5H8N2O3 (±0.5 kcal/mol):

isomer,ΔH relative to the lowest isomer listed (kcal/mol)
NC(=O)[C@H]1CC(=O)N(O)C1,20.6
N#CCOC(=O)[C@H](N)CO,18.6
COC(=O)C(=N)CC(N)=O,0.0

C3H8N2O2S (±0.18 kcal/mol):

isomer,ΔH relative to the lowest isomer listed (kcal/mol)
CS(=O)(=O)/C=N\CN,4.5
CS(=O)(=O)/C=N/CN,0.0

C14H24N4O2SSi (±0.3 kcal/mol):

isomer,ΔH relative to the lowest isomer listed (kcal/mol)
C[Si](C)(C)[C@]1(NC(=O)c2nc(S)no2)C[C@@H]2CCCN[C@@H]2C1,0.9
C[Si](C)(C)[C@]1(NC(=O)c2nc(S)no2)C[C@H]2CCCN[C@H]2C1,0.0
C[Si](C)(C)[C@]1(NC(=O)c2nc(S)no2)C[C@@H]2CCCN[C@H]2C1,2.0
C[Si](C)(C)[C@]1(NC(=O)c2nc(S)no2)C[C@H]2CCCN[C@@H]2C1,1.5

C9H6FN3 (±0.6 kcal/mol):

isomer,ΔH relative to the lowest isomer listed (kcal/mol)
Fc1ccnc(-c2ccncc2)n1,0.0
Fc1nccc(-c2ccncc2)n1,0.5

C7H10BrN5O3S (±0.7 kcal/mol):

isomer,ΔH relative to the lowest isomer listed (kcal/mol)
C[C@]1(Br)COCN(C(=O)Oc2nnns2)[C@H]1N,0.0
C=CNS(=O)(=O)Cc1nnc(Br)nc1NOC,56.6

C12H17P (±0.6 kcal/mol):

isomer,ΔH relative to the lowest isomer listed (kcal/mol)
CP(C)c1ccc2c(c1)CCCC2,0.0
CP(C)c1cccc(CC2CC2)c1,27.3
C=CCCc1cccc(P(C)C)c1,21.0
CP(C)c1cccc(C2CCC2)c1,25.1
CP(C)c1ccc(C2CCC2)cc1,25.2
CP(C)c1cccc2c1CCCC2,1.6

C4H5BrS (±0.16 kcal/mol):

isomer,ΔH relative to the lowest isomer listed (kcal/mol)
C=C(Br)/C=C\S,2.5
C=C(Br)/C=C/S,0.0

C11H13NS (±0.6 kcal/mol):

isomer,ΔH relative to the lowest isomer listed (kcal/mol)
CS/N=C/C=C/c1ccc(C)cc1,2.7
Nc1ccc(C(=S)CC2CC2)cc1,6.0
CS/C=C/C=N/Cc1ccccc1,7.6
C#CC/C=C/N(C)Cc1cccs1,48.6
CS/N=C/C=C/Cc1ccccc1,8.1
S=C(Cc1ccncc1)C1CCC1,13.2
C(=C\C1CCC1)/C=N/c1cccs1,25.4
C=CCCC(=S)c1ccc(N)cc1,0.0